Computed bond strengths (gas phase, 298.15 K, ±0.02 eV):

CC(=O)Oc1ccc(Br)cc1:

bond: radicals formed, bond dissociation enthalpy (eV)
- C-O: C[C]=O + [O]c1ccc(Br)cc1, 3.271
- C-Br: CC(=O)Oc1cc[c]cc1 + [Br], 3.568
- C-C: [CH3] + O=[C]Oc1ccc(Br)cc1, 4.090
- C-H: [CH2]C(=O)Oc1ccc(Br)cc1 + [H], 4.281
- C-O: CC([O])=O + Brc1cc[c]cc1, 4.337
- C-H: CC(=O)Oc1c[c]c(Br)cc1 + [H], 4.952
- C-H: CC(=O)Oc1[c]cc(Br)cc1 + [H], 4.980

CC(=O)Oc1ccc(C#N)cc1:

- C-O: C[C]=O + N#Cc1ccc([O])cc1, 3.331
- C-C: [CH3] + N#Cc1ccc(O[C]=O)cc1, 4.064
- C-H: [CH2]C(=O)Oc1ccc(C#N)cc1 + [H], 4.261
- C-O: CC([O])=O + N#Cc1cc[c]cc1, 4.331
- C-H: CC(=O)Oc1[c]cc(C#N)cc1 + [H], 4.928
- C-H: CC(=O)Oc1c[c]c(C#N)cc1 + [H], 4.962
- C-C: CC(=O)Oc1cc[c]cc1 + [C]#N, 5.807